# Bond dissociation enthalpy by substituent, computed (gas phase, 298.15 K, machine-learned potential, ±2 kJ/mol)

| substituent | molecule | product | bond dissociation enthalpy (kJ/mol) |
| --- | --- | --- | --- |
| acetamido | C=CCNC(=O)CNC(C)=O | C=CCNC(=O)[CH]NC(C)=O + [H] | 357 |
| carboxy | C=CCNC(=O)CC(=O)O | C=CCNC(=O)[CH]C(=O)O + [H] | 389 |
| H | C=CCNC(C)=O | [CH2]C(=O)NCC=C + [H] | 412 |
| methoxy | C=CCNC(=O)COC | C=CCNC(=O)[CH]OC + [H] | 374 |
| bromo | C=CCNC(=O)CBr | C=CCNC(=O)[CH]Br + [H] | 395 |

| substituent | molecule | product | bond dissociation enthalpy (kJ/mol) |
| --- | --- | --- | --- |
| dimethylamino | CN(C)C1CCN(C=O)C(=O)C1 | CN(C)C1[CH]C(=O)N(C=O)CC1 + [H] | 389 |
| ethyl | CCC1CCN(C=O)C(=O)C1 | CCC1[CH]C(=O)N(C=O)CC1 + [H] | 387 |
| ethynyl | C#CC1CCN(C=O)C(=O)C1 | C#CC1[CH]C(=O)N(C=O)CC1 + [H] | 393 |
| trifluoromethyl | O=CN1CCC(C(F)(F)F)CC1=O | O=CN1CCC(C(F)(F)F)[CH]C1=O + [H] | 393 |
| methylsulfonyl | CS(=O)(=O)C1CCN(C=O)C(=O)C1 | CS(=O)(=O)C1[CH]C(=O)N(C=O)CC1 + [H] | 390 |

| substituent | molecule | product | bond dissociation enthalpy (kJ/mol) |
| --- | --- | --- | --- |
| phenyl | CS(=O)(=O)CNC(=O)C(N)c1ccccc1 | [CH2]S(C)(=O)=O + [NH]C(=O)C(N)c1ccccc1 | 431 |
| amino | CS(=O)(=O)CNC(=O)C(N)N | [CH2]S(C)(=O)=O + [NH]C(=O)C(N)N | 431 |
| bromo | CS(=O)(=O)CNC(=O)C(N)Br | [CH2]S(C)(=O)=O + [NH]C(=O)C(N)Br | 421 |
| trifluoromethyl | CS(=O)(=O)CNC(=O)C(N)C(F)(F)F | [CH2]S(C)(=O)=O + [NH]C(=O)C(N)C(F)(F)F | 426 |
| hydroxy | CS(=O)(=O)CNC(=O)C(N)O | [CH2]S(C)(=O)=O + [NH]C(=O)C(N)O | 430 |